Acidities of NNc1nccnc1S (computed, gas phase, 298.15 K, ±0.02 eV):

ion formed: atom; deprotonation enthalpy (eV)
NNc1nccnc1[S-]: S; 14.233
N[N-]c1nccnc1S: N; 14.853